Bonds broken and formed, calculated (isolated molecules, 298.15 K, bond dissociation enthalpies in kJ/mol, ±1.6 kJ/mol)

C[SiH2]CO + methane (C) → C[SiH2]C + methanol (CO): ΔH -6.8 kJ/mol
  broken: Si-C in C[SiH2]CO 335.1, C-H in methane (C) 438.0
  formed: Si-C in C[SiH2]C 378.3, C-H in methanol (CO) 401.6

C[SiH2]N + hydrogen bromide (Br) → C[SiH2]Br + ammonia (N): ΔH -44.2 kJ/mol
  broken: Si-N in C[SiH2]N 443.0, Br-H in hydrogen bromide (Br) 364.7
  formed: Si-Br in C[SiH2]Br 403.3, N-H in ammonia (N) 448.6